Conformers, computed (gas phase, atoms numbered as in the SMILES, hydrogens last, from a machine-learned potential, ±0.004 eV):

CS(=O)(=O)c1nccc([SiH3])n1:

conformer,shape,relative energy (eV)
1,C1-S2-C5-N6 0°,0.000
2,C1-S2-C5-N6 -179°,0.001
3,C1-S2-C5-N6 -179°,0.037

C[S@](=O)c1ccnc(-c2ccco2)n1:

conformer,shape,relative energy (eV)
1,C1-S2-C4-C5 120°; N7-C8-C9-C10 1°,0.000
2,C1-S2-C4-C5 117°; N7-C8-C9-C10 180°,0.020

C[S@](=O)c1ccnc(O)n1:

conformer,shape,relative energy (eV)
1,C1-S2-C4-C5 120°; N7-C8-O9-H16 0°,0.000
2,C1-S2-C4-C5 117°; N7-C8-O9-H16 179°,0.032

C[S@](=O)c1ccnc([SiH3])n1:

conformer,shape,relative energy (eV)
1,C1-S2-C4-C5 119°,0.000
2,C1-S2-C4-C5 119°,0.000
3,C1-S2-C4-C5 120°,0.003

C[S@](=O)c1nccc(-c2ccc(C#N)cc2)n1:

conformer,shape,relative energy (eV)
1,C1-S2-C4-N5 -68°; C7-C8-C9-C10 -166°,0.000
2,C1-S2-C4-N5 -67°; C7-C8-C9-C10 -175°,0.000
3,C1-S2-C4-N5 -64°; C7-C8-C9-C10 168°,0.001
4,C1-S2-C4-N5 115°; C7-C8-C9-C10 159°,0.045